# Reaction thermochemistry (computed, isolated molecules, 298.15 K, ±0.7 kcal/mol)

{"reaction": "COP(=O)(O)OC + CS(=O)(=O)c1cccnc1O → COP(=O)(OC)Oc1ncccc1S(C)(=O)=O + O", "type": "reverse of the hydrolysis of the phosphate", "heat_of_reaction_kcal_per_mol": 4.4, "gibbs_energy_of_reaction_kcal_per_mol": 6.4}
{"reaction": "COP(=O)(OC)Oc1nc(Cl)ccc1S(C)(=O)=O + Cl → COP(=O)(OC)Oc1ncccc1S(C)(=O)=O + ClCl", "type": "reverse of the chlorination of the aromatic ring", "heat_of_reaction_kcal_per_mol": 30.0, "gibbs_energy_of_reaction_kcal_per_mol": 29.4}
{"reaction": "COP(=O)(OCCl)Oc1ncccc1S(C)(=O)=O + Cl → COP(=O)(OC)Oc1ncccc1S(C)(=O)=O + ClCl", "type": "reverse of the chlorination of a saturated carbon", "heat_of_reaction_kcal_per_mol": 28.3, "gibbs_energy_of_reaction_kcal_per_mol": 26.9}
{"reaction": "CO + COP(=O)(O)Oc1ncccc1S(C)(=O)=O → COP(=O)(OC)Oc1ncccc1S(C)(=O)=O + O", "type": "reverse of the hydrolysis of the phosphate", "heat_of_reaction_kcal_per_mol": 0.5, "gibbs_energy_of_reaction_kcal_per_mol": 0.6}
{"reaction": "C1CCC(C2CC2)OC1 + O=C=O → O=C(O)C1CCCC(C2CC2)O1", "type": "reverse of the loss of carbon dioxide", "heat_of_reaction_kcal_per_mol": 4.9, "gibbs_energy_of_reaction_kcal_per_mol": 15.7}
{"reaction": "CNC(=O)C1CCCC(C2CC2)O1 + O → O=C(O)C1CCCC(C2CC2)O1 + CN", "type": "reverse of the condensation of the acid with methylamine", "heat_of_reaction_kcal_per_mol": 9.6, "gibbs_energy_of_reaction_kcal_per_mol": 9.1}
{"reaction": "CCCC1CCCC(C(=O)O)O1 → O=C(O)C1CCCC(C2CC2)O1 + [H][H]", "type": "reverse of the opening of the three-membered ring with hydrogen", "heat_of_reaction_kcal_per_mol": 35.8, "gibbs_energy_of_reaction_kcal_per_mol": 27.8}
{"reaction": "CC(C)C1CCCC(C(=O)O)O1 → O=C(O)C1CCCC(C2CC2)O1 + [H][H]", "type": "reverse of the opening of the three-membered ring with hydrogen", "heat_of_reaction_kcal_per_mol": 37.0, "gibbs_energy_of_reaction_kcal_per_mol": 29.0}
{"reaction": "C=NOC#N + Cc1cnnc(F)c1 → N#CON=Cc1cnnc(F)c1 + C", "type": "reverse of the exchange of groups with methane", "heat_of_reaction_kcal_per_mol": -3.5, "gibbs_energy_of_reaction_kcal_per_mol": -0.8}
{"reaction": "N#CON=Cc1cc(F)nnc1[N+](=O)[O-] + O → N#CON=Cc1cnnc(F)c1 + O[N+](=O)[O-]", "type": "reverse of the nitration of the aromatic ring with nitric acid", "heat_of_reaction_kcal_per_mol": 20.7, "gibbs_energy_of_reaction_kcal_per_mol": 19.2}
{"reaction": "N#CON=Cc1cc(F)nnc1Cl + Cl → N#CON=Cc1cnnc(F)c1 + ClCl", "type": "reverse of the chlorination of the aromatic ring", "heat_of_reaction_kcal_per_mol": 27.2, "gibbs_energy_of_reaction_kcal_per_mol": 26.8}
{"reaction": "NC(=O)ON=Cc1cnnc(F)c1 → N#CON=Cc1cnnc(F)c1 + O", "type": "reverse of the addition of water to the C≡N bond", "heat_of_reaction_kcal_per_mol": 42.9, "gibbs_energy_of_reaction_kcal_per_mol": 31.5}
{"reaction": "CC(=O)Nc1cccc(S(C)(=O)=O)c1 + CF → CS(=O)(=O)c1cccc(NC(=O)CF)c1 + C", "type": "reverse of the exchange of groups with methane", "heat_of_reaction_kcal_per_mol": -4.3, "gibbs_energy_of_reaction_kcal_per_mol": -2.2}
{"reaction": "CS(=O)(=O)c1cccc(NC(=O)CF)c1Cl + Cl → CS(=O)(=O)c1cccc(NC(=O)CF)c1 + ClCl", "type": "reverse of the chlorination of the aromatic ring", "heat_of_reaction_kcal_per_mol": 25.4, "gibbs_energy_of_reaction_kcal_per_mol": 24.4}
{"reaction": "CS(=O)(=O)c1cc(NC(=O)CF)cc([N+](=O)[O-])c1 + O → CS(=O)(=O)c1cccc(NC(=O)CF)c1 + O[N+](=O)[O-]", "type": "reverse of the nitration of the aromatic ring with nitric acid", "heat_of_reaction_kcal_per_mol": 27.3, "gibbs_energy_of_reaction_kcal_per_mol": 25.9}
{"reaction": "O=C(CF)Nc1cccc(S(=O)(=O)CCl)c1 + Cl → CS(=O)(=O)c1cccc(NC(=O)CF)c1 + ClCl", "type": "reverse of the chlorination of a saturated carbon", "heat_of_reaction_kcal_per_mol": 22.9, "gibbs_energy_of_reaction_kcal_per_mol": 22.1}
{"reaction": "CC(CC1CC1)C(=O)O + CO → COC(=O)C(C)CC1CC1 + O", "type": "reverse of the hydrolysis of the C(=O)-O bond", "heat_of_reaction_kcal_per_mol": -5.3, "gibbs_energy_of_reaction_kcal_per_mol": -4.0}
{"reaction": "COC(=O)C(C)CC(C)C → COC(=O)C(C)CC1CC1 + [H][H]", "type": "reverse of the opening of the three-membered ring with hydrogen", "heat_of_reaction_kcal_per_mol": 37.0, "gibbs_energy_of_reaction_kcal_per_mol": 29.1}
{"reaction": "CCCC1CC1 + COC(C)=O → COC(=O)C(C)CC1CC1 + C", "type": "reverse of the exchange of groups with methane", "heat_of_reaction_kcal_per_mol": -4.5, "gibbs_energy_of_reaction_kcal_per_mol": -1.2}
{"reaction": "COC(=O)C(C)C(Cl)C1CC1 + Cl → COC(=O)C(C)CC1CC1 + ClCl", "type": "reverse of the chlorination of a saturated carbon", "heat_of_reaction_kcal_per_mol": 30.8, "gibbs_energy_of_reaction_kcal_per_mol": 30.0}
{"reaction": "CCOP(=O)(O)O + FC(F)F → O=P(O)(O)OCC(F)(F)F + C", "type": "reverse of the exchange of groups with methane", "heat_of_reaction_kcal_per_mol": -3.4, "gibbs_energy_of_reaction_kcal_per_mol": -1.2}
{"reaction": "O=P(O)(O)O + OCC(F)(F)F → O=P(O)(O)OCC(F)(F)F + O", "type": "reverse of the hydrolysis of the phosphate", "heat_of_reaction_kcal_per_mol": 0.0, "gibbs_energy_of_reaction_kcal_per_mol": 1.1}
{"reaction": "CC(F)(F)F + COP(=O)(O)O → O=P(O)(O)OCC(F)(F)F + C", "type": "reverse of the exchange of groups with methane", "heat_of_reaction_kcal_per_mol": 1.5, "gibbs_energy_of_reaction_kcal_per_mol": 3.5}
{"reaction": "O=P(O)(O)OC(Cl)C(F)(F)F + Cl → O=P(O)(O)OCC(F)(F)F + ClCl", "type": "reverse of the chlorination of a saturated carbon", "heat_of_reaction_kcal_per_mol": 25.2, "gibbs_energy_of_reaction_kcal_per_mol": 24.5}
{"reaction": "C#CC + CN(C=O)CO → C#CCN(C=O)CO + C", "type": "reverse of the exchange of groups with methane", "heat_of_reaction_kcal_per_mol": -0.3, "gibbs_energy_of_reaction_kcal_per_mol": 0.8}
{"reaction": "C#C + CCN(C=O)CO → C#CCN(C=O)CO + C", "type": "reverse of the exchange of groups with methane", "heat_of_reaction_kcal_per_mol": -3.4, "gibbs_energy_of_reaction_kcal_per_mol": -3.7}
{"reaction": "C#CCN(C=O)C(O)Cl + Cl → C#CCN(C=O)CO + ClCl", "type": "reverse of the chlorination of a saturated carbon", "heat_of_reaction_kcal_per_mol": 31.7, "gibbs_energy_of_reaction_kcal_per_mol": 30.4}
{"reaction": "C#CC(Cl)N(C=O)CO + Cl → C#CCN(C=O)CO + ClCl", "type": "reverse of the chlorination of a saturated carbon", "heat_of_reaction_kcal_per_mol": 27.4, "gibbs_energy_of_reaction_kcal_per_mol": 26.4}
{"reaction": "CC(=O)NC1(Cl)CCC=C1N + Cl → CC(=O)NC1CCC=C1N + ClCl", "type": "reverse of the chlorination of a saturated carbon", "heat_of_reaction_kcal_per_mol": 30.4, "gibbs_energy_of_reaction_kcal_per_mol": 29.8}
{"reaction": "CC(=O)NC1CC(Cl)C=C1N + Cl → CC(=O)NC1CCC=C1N + ClCl", "type": "reverse of the chlorination of a saturated carbon", "heat_of_reaction_kcal_per_mol": 34.7, "gibbs_energy_of_reaction_kcal_per_mol": 33.9}
{"reaction": "CC(=O)NC1CCCC1N → CC(=O)NC1CCC=C1N + [H][H]", "type": "reverse of the hydrogenation of the C=C bond", "heat_of_reaction_kcal_per_mol": 20.9, "gibbs_energy_of_reaction_kcal_per_mol": 12.4}
{"reaction": "CC(=O)NC1CCCC1(N)O → CC(=O)NC1CCC=C1N + O", "type": "reverse of the addition of water to the C=C bond", "heat_of_reaction_kcal_per_mol": 12.5, "gibbs_energy_of_reaction_kcal_per_mol": 0.8}
{"reaction": "CN(C)C(CO)NC(=O)c1cccc(Cl)c1 + Cl → CN(C)C(CO)NC(=O)c1ccccc1 + ClCl", "type": "reverse of the chlorination of the aromatic ring", "heat_of_reaction_kcal_per_mol": 27.3, "gibbs_energy_of_reaction_kcal_per_mol": 26.2}
{"reaction": "C=C(NC(=O)c1ccccc1)N(C)C + O → CN(C)C(CO)NC(=O)c1ccccc1", "type": "reverse of the loss of water", "heat_of_reaction_kcal_per_mol": -7.6, "gibbs_energy_of_reaction_kcal_per_mol": 3.8}
{"reaction": "CN(C)C(CO)NC=O + Cc1ccccc1 → CN(C)C(CO)NC(=O)c1ccccc1 + C", "type": "reverse of the exchange of groups with methane", "heat_of_reaction_kcal_per_mol": -10.4, "gibbs_energy_of_reaction_kcal_per_mol": -7.7}
{"reaction": "CN(C)C(C=O)NC(=O)c1ccccc1 + [H][H] → CN(C)C(CO)NC(=O)c1ccccc1", "type": "reverse of the loss of hydrogen from the alcohol", "heat_of_reaction_kcal_per_mol": -18.3, "gibbs_energy_of_reaction_kcal_per_mol": -9.4}
{"reaction": "O=C(CCl)Nc1cccc(OC(=O)CCl)c1 + Cl → CC(=O)Oc1cccc(NC(=O)CCl)c1 + ClCl", "type": "reverse of the chlorination of a saturated carbon", "heat_of_reaction_kcal_per_mol": 22.7, "gibbs_energy_of_reaction_kcal_per_mol": 21.7}
{"reaction": "CC(=O)Oc1cccc(NC(=O)C(Cl)Cl)c1 + Cl → CC(=O)Oc1cccc(NC(=O)CCl)c1 + ClCl", "type": "reverse of the chlorination of a saturated carbon", "heat_of_reaction_kcal_per_mol": 23.2, "gibbs_energy_of_reaction_kcal_per_mol": 22.4}
{"reaction": "CC(=O)Nc1cccc(OC(C)=O)c1 + CCl → CC(=O)Oc1cccc(NC(=O)CCl)c1 + C", "type": "reverse of the exchange of groups with methane", "heat_of_reaction_kcal_per_mol": -2.9, "gibbs_energy_of_reaction_kcal_per_mol": -0.7}
{"reaction": "CC(=O)Oc1cccc(NC(=O)CO)c1 + Cl → CC(=O)Oc1cccc(NC(=O)CCl)c1 + O", "type": "reverse of the exchange of chlorine for hydroxyl", "heat_of_reaction_kcal_per_mol": -4.1, "gibbs_energy_of_reaction_kcal_per_mol": -3.9}
{"reaction": "NCc1nc(Cl)ncc1Cl + Cl → NCc1ccnc(Cl)n1 + ClCl", "type": "reverse of the chlorination of the aromatic ring", "heat_of_reaction_kcal_per_mol": 27.1, "gibbs_energy_of_reaction_kcal_per_mol": 26.7}
{"reaction": "NC(Cl)c1ccnc(Cl)n1 + Cl → NCc1ccnc(Cl)n1 + ClCl", "type": "reverse of the chlorination of a saturated carbon", "heat_of_reaction_kcal_per_mol": 33.2, "gibbs_energy_of_reaction_kcal_per_mol": 32.2}
{"reaction": "NCc1cc(Cl)nc(Cl)n1 + Cl → NCc1ccnc(Cl)n1 + ClCl", "type": "reverse of the chlorination of the aromatic ring", "heat_of_reaction_kcal_per_mol": 30.3, "gibbs_energy_of_reaction_kcal_per_mol": 29.8}
{"reaction": "CC(=O)Nc1cccc(S(=O)CCl)c1 + Cl → CC(=O)Nc1cccc(S(C)=O)c1 + ClCl", "type": "reverse of the chlorination of a saturated carbon", "heat_of_reaction_kcal_per_mol": 24.5, "gibbs_energy_of_reaction_kcal_per_mol": 23.7}
{"reaction": "CC(=O)Nc1cc([N+](=O)[O-])cc(S(C)=O)c1 + O → CC(=O)Nc1cccc(S(C)=O)c1 + O[N+](=O)[O-]", "type": "reverse of the nitration of the aromatic ring with nitric acid", "heat_of_reaction_kcal_per_mol": 28.8, "gibbs_energy_of_reaction_kcal_per_mol": 27.4}
{"reaction": "CC(=O)Nc1ccc(Cl)c(S(C)=O)c1 + Cl → CC(=O)Nc1cccc(S(C)=O)c1 + ClCl", "type": "reverse of the chlorination of the aromatic ring", "heat_of_reaction_kcal_per_mol": 28.8, "gibbs_energy_of_reaction_kcal_per_mol": 28.1}
{"reaction": "CC(=O)Nc1ccc([N+](=O)[O-])c(S(C)=O)c1 + O → CC(=O)Nc1cccc(S(C)=O)c1 + O[N+](=O)[O-]", "type": "reverse of the nitration of the aromatic ring with nitric acid", "heat_of_reaction_kcal_per_mol": 29.5, "gibbs_energy_of_reaction_kcal_per_mol": 27.4}